# Computed heats of reaction (isolated molecules, 298.15 K, ±3 kJ/mol)

reaction	type	heat of reaction (kJ/mol)
COCN(C)C(=O)CN(C)C + C → CCN(C)C + COCN(C)C=O	exchange of groups with methane	22.3
COCN(C)C(=O)CN(C)C + O → CN(C)CC(=O)O + CNCOC	hydrolysis of the C(=O)-N bond	18.9
CC#CCC(=O)N=CCO + [H][H] → CC=CCC(=O)N=CCO	hydrogenation of the C#C bond to C=C	-166.2
CC#CCC(=O)N=CCO + [H][H] → CC#CCC(=O)NCCO	hydrogenation of the C=N bond	-151.5
COC(=O)C(CBr)=NO + Cl → COC(=O)C(CCl)=NO + Br	exchange of bromine for chlorine	13.1
COC(=O)C(CBr)=NO + O → CO + O=C(O)C(CBr)=NO	hydrolysis of the C(=O)-O bond	18.4
CN(C)C1C=CC=CC=C1 + Cl → CN(C)C1C=CC=CCC1Cl	addition of hydrogen chloride to the C=C bond	-22.7
CN(C)C1C=CC=CC=C1 + O → CN(C)C1C=CC=CCC1O	addition of water to the C=C bond	-20.3